**Calculated proton affinity by substituent (isolated molecules, 298.15 K, from a machine-learned potential, ±1.7 kJ/mol)**

substituent: molecule, product, proton affinity (kJ/mol)
- H: CCCNC, CCC[NH2+]C, 946.5
- isopropyl: CCCNCC(C)C, CCC[NH2+]CC(C)C, 965.3
- mercapto: CCCNCS, CCC[NH2+]CS, 923.6
- methylthio: CCCNCSC, CCC[NH2+]CSC, 937.9
- bromo: CCCNCBr, CCC[NH2+]CBr, 888.7
- phenyl: CCCNCc1ccccc1, CCC[NH2+]Cc1ccccc1, 965.1
- methoxycarbonyl: CCCNCC(=O)OC, CCC[NH2+]CC(=O)OC, 950.9
- amino: CCCNCN, CCC[NH2+]CN, 961.9